# Geometry, computed (gas phase, Å, at the energy minimum)

33
C12H11N5O4S
O 0.05 -0.95 -0.30
C 0.63 -1.02 -3.14
N 0.41 0.04 -5.18
S 1.28 2.91 2.86
H -0.92 1.58 -5.33
C -0.31 -0.18 -2.51
C -1.03 2.98 3.85
C -0.29 4.12 4.26
H -1.63 1.43 -2.90
N 0.17 -2.63 2.80
N 0.97 -0.90 -4.42
C -0.26 2.19 3.04
H 1.67 -3.32 -3.98
H -1.65 0.57 2.60
N 0.94 4.20 3.81
H -1.36 -1.06 1.20
H -1.09 -2.58 4.17
C -0.74 -0.22 -1.08
H 2.98 -2.22 -3.52
C -0.64 0.94 2.40
C 0.47 -2.07 1.70
C 2.15 -2.82 -3.14
C -0.50 0.84 -4.65
O -1.71 0.38 -0.69
O -0.96 -2.05 3.38
H -0.66 4.90 4.91
H 2.50 -3.53 -2.41
H -2.05 2.77 4.13
H 1.34 -2.45 1.19
C -0.28 -0.93 1.09
N 0.19 0.32 1.65
O 1.21 -2.00 -2.44
C -0.89 0.77 -3.32
SMILES: COc1nnccc1C(=O)O[C@@H](/C=N\O)/N=C/c1ccns1